Interaction energies, computed (gas phase, molecules kept rigid in the shapes that they have in contact, zero with the same shapes far apart, from a machine-learned potential, ±0.4 kJ/mol)

**NCCCC=O and c1ccccc1, C···C**

{"distance_angstrom": 2.91, "interaction_energy_kj_per_mol": -8.2}
{"distance_angstrom": 3.11, "interaction_energy_kj_per_mol": -15.9}
{"distance_angstrom": 3.31, "interaction_energy_kj_per_mol": -17.7}
{"distance_angstrom": 3.51, "interaction_energy_kj_per_mol": -16.7}
{"distance_angstrom": 3.71, "interaction_energy_kj_per_mol": -14.6}
{"distance_angstrom": 4.01, "interaction_energy_kj_per_mol": -11.2}
{"distance_angstrom": 4.31, "interaction_energy_kj_per_mol": -8.4}
{"distance_angstrom": 4.81, "interaction_energy_kj_per_mol": -5.1}
{"distance_angstrom": 5.31, "interaction_energy_kj_per_mol": -3.1}
{"distance_angstrom": 6.31, "interaction_energy_kj_per_mol": -1.3}
{"distance_angstrom": 7.31, "interaction_energy_kj_per_mol": -0.7}
{"distance_angstrom": 9.31, "interaction_energy_kj_per_mol": -0.2}

**F/C=C/CS and Nc1ccccc1, S···N**

{"distance_angstrom": 3.09, "interaction_energy_kj_per_mol": -13.0}
{"distance_angstrom": 3.29, "interaction_energy_kj_per_mol": -19.3}
{"distance_angstrom": 3.49, "interaction_energy_kj_per_mol": -20.9}
{"distance_angstrom": 3.69, "interaction_energy_kj_per_mol": -19.9}
{"distance_angstrom": 3.89, "interaction_energy_kj_per_mol": -17.9}
{"distance_angstrom": 4.19, "interaction_energy_kj_per_mol": -14.5}
{"distance_angstrom": 4.49, "interaction_energy_kj_per_mol": -11.3}
{"distance_angstrom": 4.99, "interaction_energy_kj_per_mol": -7.3}
{"distance_angstrom": 5.49, "interaction_energy_kj_per_mol": -4.8}
{"distance_angstrom": 6.49, "interaction_energy_kj_per_mol": -2.2}
{"distance_angstrom": 7.49, "interaction_energy_kj_per_mol": -1.2}
{"distance_angstrom": 9.49, "interaction_energy_kj_per_mol": -0.4}

**CSC(=O)CO and C#N, O···H**

{"distance_angstrom": 1.62, "interaction_energy_kj_per_mol": -9.1}
{"distance_angstrom": 1.82, "interaction_energy_kj_per_mol": -20.9}
{"distance_angstrom": 2.02, "interaction_energy_kj_per_mol": -23.4}
{"distance_angstrom": 2.22, "interaction_energy_kj_per_mol": -22.0}
{"distance_angstrom": 2.42, "interaction_energy_kj_per_mol": -19.3}
{"distance_angstrom": 2.72, "interaction_energy_kj_per_mol": -15.1}
{"distance_angstrom": 3.02, "interaction_energy_kj_per_mol": -11.6}
{"distance_angstrom": 3.52, "interaction_energy_kj_per_mol": -7.7}
{"distance_angstrom": 4.02, "interaction_energy_kj_per_mol": -5.3}
{"distance_angstrom": 5.02, "interaction_energy_kj_per_mol": -2.8}
{"distance_angstrom": 6.02, "interaction_energy_kj_per_mol": -1.7}
{"distance_angstrom": 8.02, "interaction_energy_kj_per_mol": -0.8}

**C[Si](C)(C)C=N and ClC(Cl)Cl, N···H**

{"distance_angstrom": 1.74, "interaction_energy_kj_per_mol": -15.0}
{"distance_angstrom": 1.94, "interaction_energy_kj_per_mol": -26.9}
{"distance_angstrom": 2.14, "interaction_energy_kj_per_mol": -29.6}
{"distance_angstrom": 2.34, "interaction_energy_kj_per_mol": -28.1}
{"distance_angstrom": 2.54, "interaction_energy_kj_per_mol": -24.9}
{"distance_angstrom": 2.84, "interaction_energy_kj_per_mol": -19.6}
{"distance_angstrom": 3.14, "interaction_energy_kj_per_mol": -14.9}
{"distance_angstrom": 3.64, "interaction_energy_kj_per_mol": -9.4}
{"distance_angstrom": 4.14, "interaction_energy_kj_per_mol": -6.0}
{"distance_angstrom": 5.14, "interaction_energy_kj_per_mol": -2.7}
{"distance_angstrom": 6.14, "interaction_energy_kj_per_mol": -1.3}
{"distance_angstrom": 8.14, "interaction_energy_kj_per_mol": -0.5}

**N and CSSC, H···S**

{"distance_angstrom": 2.40, "interaction_energy_kj_per_mol": -7.8}
{"distance_angstrom": 2.60, "interaction_energy_kj_per_mol": -13.5}
{"distance_angstrom": 2.80, "interaction_energy_kj_per_mol": -14.8}
{"distance_angstrom": 3.00, "interaction_energy_kj_per_mol": -14.1}
{"distance_angstrom": 3.20, "interaction_energy_kj_per_mol": -12.5}
{"distance_angstrom": 3.50, "interaction_energy_kj_per_mol": -9.7}
{"distance_angstrom": 3.80, "interaction_energy_kj_per_mol": -7.4}
{"distance_angstrom": 4.30, "interaction_energy_kj_per_mol": -4.5}
{"distance_angstrom": 4.80, "interaction_energy_kj_per_mol": -2.9}
{"distance_angstrom": 5.80, "interaction_energy_kj_per_mol": -1.3}
{"distance_angstrom": 6.80, "interaction_energy_kj_per_mol": -0.7}
{"distance_angstrom": 8.80, "interaction_energy_kj_per_mol": -0.3}

**C[C@@H](CO)CCl and CC#N, H···N**

{"distance_angstrom": 1.61, "interaction_energy_kj_per_mol": -9.5}
{"distance_angstrom": 1.81, "interaction_energy_kj_per_mol": -23.2}
{"distance_angstrom": 2.01, "interaction_energy_kj_per_mol": -26.2}
{"distance_angstrom": 2.21, "interaction_energy_kj_per_mol": -24.7}
{"distance_angstrom": 2.41, "interaction_energy_kj_per_mol": -21.6}
{"distance_angstrom": 2.71, "interaction_energy_kj_per_mol": -16.8}
{"distance_angstrom": 3.01, "interaction_energy_kj_per_mol": -12.7}
{"distance_angstrom": 3.51, "interaction_energy_kj_per_mol": -8.1}
{"distance_angstrom": 4.01, "interaction_energy_kj_per_mol": -5.4}
{"distance_angstrom": 5.01, "interaction_energy_kj_per_mol": -2.5}
{"distance_angstrom": 6.01, "interaction_energy_kj_per_mol": -1.3}
{"distance_angstrom": 8.01, "interaction_energy_kj_per_mol": -0.5}